Acidities, calculated (gas phase, 298.15 K, ±0.02 eV)

**NCN=CCC(N)=O**

| ion formed | atom | deprotonation enthalpy (eV) |
| --- | --- | --- |
| NCN=C[CH-]C(N)=O | C | 15.015 |
| [NH-]C(=O)CC=NCN | N | 15.301 |

**C#Cc1ncnn1C#N**

| ion formed | atom | deprotonation enthalpy (eV) |
| --- | --- | --- |
| [C-]#Cc1ncnn1C#N | C | 15.121 |